## Bond dissociation enthalpy by substituent, computed (isolated molecules, 298.15 K, ±2 kJ/mol)

substituent,molecule,product,bond dissociation enthalpy (kJ/mol)
chloro,CC(C)CNC(=O)c1cccc(Cl)c1,CC(C)CNC(=O)c1[c]ccc(Cl)c1 + [H],466.4
hydroxy,CC(C)CNC(=O)c1cccc(O)c1,CC(C)CNC(=O)c1[c]ccc(O)c1 + [H],467.3
amino,CC(C)CNC(=O)c1cccc(N)c1,CC(C)CNC(=O)c1[c]ccc(N)c1 + [H],467.2
fluoro,CC(C)CNC(=O)c1cccc(F)c1,CC(C)CNC(=O)c1[c]ccc(F)c1 + [H],467.2
bromo,CC(C)CNC(=O)c1cccc(Br)c1,CC(C)CNC(=O)c1[c]ccc(Br)c1 + [H],466.3
cyclopropyl,CC(C)CNC(=O)c1cccc(C2CC2)c1,CC(C)CNC(=O)c1[c]ccc(C2CC2)c1 + [H],464.4
mercapto,CC(C)CNC(=O)c1cccc(S)c1,CC(C)CNC(=O)c1[c]ccc(S)c1 + [H],465.8
carbamoyl,CC(C)CNC(=O)c1cccc(C(N)=O)c1,CC(C)CNC(=O)c1[c]ccc(C(N)=O)c1 + [H],463.9